# Calculated isomers (gas phase, 298.15 K)

## C10H14O3 (±0.01 eV)

isomer	relative enthalpy (eV)
CC(=O)O/C=C/C=C\C=C/CCO	0.162
CC(=O)O/C=C/C=C\C=C\CCO	0.113
CC(=O)O/C=C/C=C/C=C\CCO	0.035
CC(=O)O/C=C/C=C/C=C/CCO	0.000

## C19H24FNO3 (±0.04 eV)

isomer	relative enthalpy (eV)
CCOc1cccc(C(=O)CC[C@@](C)(CO)[C@@H]2[C@@H](F)C[C@@H]2C#N)c1	1.542
CC(=O)CC(=O)Nc1ccccc1[C@@](O)(F)[C@@H]1CCC[C@@H]2CC[C@@H]21	0.000

## C13H16N4O5 (±0.014 eV)

isomer	relative enthalpy (eV)
CN/C(=N\OC=O)c1cc(OCc2ncoc2OC)[nH]c1C	0.028
CN/C(=N/OC=O)c1cc(OCc2ncoc2OC)[nH]c1C	0.000